## Computed bonds broken and formed (gas phase, 298.15 K, bond dissociation enthalpies in kcal/mol, ±0.5 kcal/mol)

O=C(C[SiH3])CCO + hydrogen chloride (Cl) → O=C(CCO)C([SiH3])Cl + hydrogen ([H][H]); broken C-H in O=C(C[SiH3])CCO 94.6, Cl-H in hydrogen chloride (Cl) 103.0; formed C-Cl in O=C(CCO)C([SiH3])Cl 74.0, H-H in hydrogen ([H][H]) 104.1; ΔH 197.6 - 178.1 = 19.5 kcal/mol

CSCc1cnoc1F + hydrogen sulfide (S) → CSCS + Fc1ccno1; broken C-C in CSCc1cnoc1F 105.3, S-H in hydrogen sulfide (S) 90.9; formed C-S in CSCS 67.0, C-H in Fc1ccno1 123.1; ΔH 196.2 - 190.1 = 6.1 kcal/mol

O=CC1CC(O)OC1=O + hydrogen chloride (Cl) → O=CC1CC(Cl)OC1=O + water (O); broken C-O in O=CC1CC(O)OC1=O 101.6, Cl-H in hydrogen chloride (Cl) 103.0; formed C-Cl in O=CC1CC(Cl)OC1=O 83.4, O-H in water (O) 118.6; ΔH 204.6 - 202.0 = 2.6 kcal/mol